Isomers, calculated (isolated molecules, 298.15 K)

C6H14O5S (±0.01 eV)

isomer: ΔH relative to the lowest isomer listed (eV)
CS(=O)(=O)C[C@H](O)[C@H](O)CCO: 0.000
CS(=O)(=O)C[C@H](O)[C@@H](O)CCO: 0.040

C6H7Cl (±0.007 eV)

CC#C/C=C(\C)Cl: 0.000
CC#C/C=C(/C)Cl: 0.012

C8H17N3O3 (±0.01 eV)

CCO[C@H]1C[C@](C(N)N)([N+](=O)[O-])[C@@H]1C: 0.000
CCO[C@H]1C[C@@](C(N)N)([N+](=O)[O-])[C@@H]1C: 0.039
CCO[C@H]1C[C@@](C(N)N)([N+](=O)[O-])[C@H]1C: 0.040
CCO[C@H]1C[C@](C(N)N)([N+](=O)[O-])[C@H]1C: 0.061

C8H12O (±0.018 eV)

CC[C@H](C)c1ccco1: 0.000
CC(=O)/C=C(/C)C1CC1: 0.800
CC#C[C@H]1O[C@H]1C(C)C: 2.142
OCC=C=CCC1CC1: 2.280
C=CC[C@H]1[C@H]2[C@@H](OC)[C@@H]12: 2.935